**Reaction thermochemistry, computed (gas phase, 298.15 K, ±0.017 to 0.04 eV)**

reaction	heat of reaction (eV)
CSCN=CCC(N)=O + hydrogen ([H][H]) ⇌ CSCNCCC(N)=O	-0.956
CSCN=CCC(N)=O + chlorine (ClCl) ⇌ CSCN=CC(Cl)C(N)=O + hydrogen chloride (Cl)	-1.153
CSCN=CCC(N)=O + methane (C) ⇌ CCC=NCSC + formamide (NC=O)	0.384
CSCN=CCC(N)=O + chlorine (ClCl) ⇌ CSC(Cl)N=CCC(N)=O + hydrogen chloride (Cl)	-1.238
CSCN=CCC(N)=O + water (O) ⇌ CSCN=CCC(=O)O + ammonia (N)	0.080
CSCN=CCC(N)=O + methane (C) ⇌ C=NCSC + CCC(N)=O	0.393
CSCN=CCC(N)=O + hydrogen peroxide (OO) ⇌ CS(=O)CN=CCC(N)=O + water (O)	-2.472
CC(=O)NC1CCCCC1C(=O)O + methylamine (CN) ⇌ CNC(=O)C1CCCCC1NC(C)=O + water (O)	-0.370
CC(=O)NC1CCCCC1C(=O)O + chlorine (ClCl) ⇌ CC(=O)NC1CCC(Cl)CC1C(=O)O + hydrogen chloride (Cl)	-1.333
CC(=O)NC1CCCCC1C(=O)O + methane (C) ⇌ ethane (CC) + O=CNC1CCCCC1C(=O)O	0.383
CC(=O)NC1CCCCC1C(=O)O + methanol (CO) ⇌ COC(=O)C1CCCCC1NC(C)=O + water (O)	-0.221
CC(=O)NC1CCCCC1C(=O)O + chlorine (ClCl) ⇌ CC(=O)NC1CC(Cl)CCC1C(=O)O + hydrogen chloride (Cl)	-1.330
CC(=O)NC1CCCCC1C(=O)O ⇌ acetamidocyclohexane (CC(=O)NC1CCCCC1) + carbon dioxide (O=C=O)	-0.202
CC(=O)NC1CCCCC1C(=O)O + water (O) ⇌ acetic acid (CC(=O)O) + NC1CCCCC1C(=O)O	0.212
CC(=O)NC1CCCCC1C(=O)O + methane (C) ⇌ CC(=O)NC1CCCCC1C + formic acid (O=CO)	0.427
COC(C)(O)c1ccc(Cl)cc1 + nitric acid (O[N+](=O)[O-]) ⇌ COC(C)(O)c1ccc(Cl)c([N+](=O)[O-])c1 + water (O)	-1.019
COC(C)(O)c1ccc(Cl)cc1 ⇌ C=C(OC)c1ccc(Cl)cc1 + water (O)	0.619
COC(C)(O)c1ccc(Cl)cc1 + chlorine (ClCl) ⇌ COC(O)(CCl)c1ccc(Cl)cc1 + hydrogen chloride (Cl)	-1.218
COC(C)(O)c1ccc(Cl)cc1 + chlorine (ClCl) ⇌ CC(O)(OCCl)c1ccc(Cl)cc1 + hydrogen chloride (Cl)	-1.341
COC(C)(O)c1ccc(Cl)cc1 + methane (C) ⇌ ethane (CC) + COC(O)c1ccc(Cl)cc1	0.333
COC(C)(O)c1ccc(Cl)cc1 + nitric acid (O[N+](=O)[O-]) ⇌ COC(C)(O)c1ccc(Cl)cc1[N+](=O)[O-] + water (O)	-1.040
COC(C)(O)c1ccc(Cl)cc1 + chlorine (ClCl) ⇌ COC(C)(O)c1ccc(Cl)cc1Cl + hydrogen chloride (Cl)	-1.133
COC(C)(O)c1ccc(Cl)cc1 + chlorine (ClCl) ⇌ COC(C)(O)c1ccc(Cl)c(Cl)c1 + hydrogen chloride (Cl)	-1.183
COc1ccc(Br)[nH]1 + hydrogen chloride (Cl) ⇌ COc1ccc(Cl)[nH]1 + hydrogen bromide (Br)	0.054
COc1ccc(Br)[nH]1 + nitric acid (O[N+](=O)[O-]) ⇌ COc1[nH]c(Br)cc1[N+](=O)[O-] + water (O)	-1.190
COc1ccc(Br)[nH]1 + nitric acid (O[N+](=O)[O-]) ⇌ COc1cc([N+](=O)[O-])c(Br)[nH]1 + water (O)	-1.235
COc1ccc(Br)[nH]1 + chlorine (ClCl) ⇌ COc1cc(Cl)c(Br)[nH]1 + hydrogen chloride (Cl)	-1.160
COc1ccc(Br)[nH]1 + chlorine (ClCl) ⇌ COc1[nH]c(Br)cc1Cl + hydrogen chloride (Cl)	-1.032
COc1ccc(Br)[nH]1 + chlorine (ClCl) ⇌ ClCOc1ccc(Br)[nH]1 + hydrogen chloride (Cl)	-1.268
C=CCC1C=N1 + bromine (BrBr) ⇌ BrCC(Br)CC1C=N1	-1.309
C=CCC1C=N1 + hydrogen ([H][H]) ⇌ CCCC1C=N1	-1.319
C=CCC1C=N1 + 1,3-butadiene (C=CC=C) ⇌ C1=CCC(CC2C=N2)CC1	-1.731
C=CCC1C=N1 + methane (C) ⇌ ethylene (C=C) + CCC1C=N1	0.207
C=CCC1C=N1 + hydrogen bromide (Br) ⇌ CC(Br)CC1C=N1	-0.869
C=CCC1C=N1 + chlorine (ClCl) ⇌ C=CCC1(Cl)C=N1 + hydrogen chloride (Cl)	-1.393
C=CCC1C=N1 + water (O) ⇌ CC(O)CC1C=N1	-0.616
C=CCC1C=N1 + hydrogen chloride (Cl) ⇌ ClCCCC1C=N1	-0.667
Brc1cnns1 + chlorine (ClCl) ⇌ Clc1nnsc1Br + hydrogen chloride (Cl)	-1.111
Brc1cnns1 + hydrogen chloride (Cl) ⇌ Clc1cnns1 + hydrogen bromide (Br)	0.088
Brc1cnns1 + nitric acid (O[N+](=O)[O-]) ⇌ O=[N+]([O-])c1nnsc1Br + water (O)	-0.825
1-butene (C=CCC) + chlorine (ClCl) ⇌ C=CCCCl + hydrogen chloride (Cl)	-1.237
1-butene (C=CCC) + methane (C) ⇌ propene (C=CC) + ethane (CC)	0.098
1-butene (C=CCC) + hydrogen chloride (Cl) ⇌ CCCCCl	-0.648
1-butene (C=CCC) + water (O) ⇌ 1-butanol (CCCCO)	-0.356
1-butene (C=CCC) + chlorine (ClCl) ⇌ C=CC(C)Cl + hydrogen chloride (Cl)	-1.337
1-butene (C=CCC) + 1,3-butadiene (C=CC=C) ⇌ CCC1CC=CCC1	-1.705
1-butene (C=CCC) + hydrogen bromide (Br) ⇌ CCCCBr	-0.742
1-butene (C=CCC) + water (O) ⇌ CCC(C)O	-0.541
N#Cc1cccc(NC(=O)CC(F)(F)F)c1 + methane (C) ⇌ CCC(F)(F)F + N#Cc1cccc(NC=O)c1	0.174
N#Cc1cccc(NC(=O)CC(F)(F)F)c1 + methane (C) ⇌ CC(=O)Nc1cccc(C#N)c1 + CC(F)(F)F	-0.109
N#Cc1cccc(NC(=O)CC(F)(F)F)c1 + chlorine (ClCl) ⇌ N#Cc1cc(Cl)cc(NC(=O)CC(F)(F)F)c1 + hydrogen chloride (Cl)	-1.212
N#Cc1cccc(NC(=O)CC(F)(F)F)c1 + water (O) ⇌ N#Cc1cccc(N)c1 + O=C(O)CC(F)(F)F	0.087
N#Cc1cccc(NC(=O)CC(F)(F)F)c1 + nitric acid (O[N+](=O)[O-]) ⇌ N#Cc1ccc([N+](=O)[O-])c(NC(=O)CC(F)(F)F)c1 + water (O)	-1.175
N#Cc1cccc(NC(=O)CC(F)(F)F)c1 + chlorine (ClCl) ⇌ N#Cc1cc(NC(=O)CC(F)(F)F)ccc1Cl + hydrogen chloride (Cl)	-1.168
N#Cc1cccc(NC(=O)CC(F)(F)F)c1 + water (O) ⇌ NC(=O)c1cccc(NC(=O)CC(F)(F)F)c1	-0.815
N#Cc1cccc(NC(=O)CC(F)(F)F)c1 + nitric acid (O[N+](=O)[O-]) ⇌ N#Cc1cc(NC(=O)CC(F)(F)F)ccc1[N+](=O)[O-] + water (O)	-1.031
C=CC(C#N)N=C=O + water (O) ⇌ N#CC(CCO)N=C=O	-0.500
C=CC(C#N)N=C=O + bromine (BrBr) ⇌ N#CC(N=C=O)C(Br)CBr	-1.244
C=CC(C#N)N=C=O + water (O) ⇌ C=CC(N=C=O)C(N)=O	-1.041
C=CC(C#N)N=C=O + hydrogen chloride (Cl) ⇌ N#CC(CCCl)N=C=O	-0.724
C=CC(C#N)N=C=O + methane (C) ⇌ propene (C=CC) + N#CCN=C=O	0.162
C=CC(C#N)N=C=O + hydrogen bromide (Br) ⇌ CC(Br)C(C#N)N=C=O	-0.846
C=CC(C#N)N=C=O + water (O) ⇌ CC(O)C(C#N)N=C=O	-0.678
C=CC(C#N)N=C=O + methane (C) ⇌ C=CCN=C=O + acetonitrile (CC#N)	-0.110
CC=COC(F)(F)F + methane (C) ⇌ C=COC(F)(F)F + ethane (CC)	0.223
CC=COC(F)(F)F + hydrogen chloride (Cl) ⇌ CC(Cl)COC(F)(F)F	-0.641
CC=COC(F)(F)F + 1,3-butadiene (C=CC=C) ⇌ CC1CC=CCC1OC(F)(F)F	-1.811
CC=COC(F)(F)F + hydrogen ([H][H]) ⇌ CCCOC(F)(F)F	-1.271
CC=COC(F)(F)F + hydrogen chloride (Cl) ⇌ CCC(Cl)OC(F)(F)F	-0.624
CC=COC(F)(F)F + hydrogen bromide (Br) ⇌ CC(Br)COC(F)(F)F	-0.723
CC=COC(F)(F)F + bromine (BrBr) ⇌ CC(Br)C(Br)OC(F)(F)F	-1.120
CC=COC(F)(F)F + water (O) ⇌ CC(O)COC(F)(F)F	-0.506
CC(=O)OC([SiH3])CC(C)C + chlorine (ClCl) ⇌ CC(=O)OC([SiH3])CC(C)CCl + hydrogen chloride (Cl)	-1.295
CC(=O)OC([SiH3])CC(C)C + chlorine (ClCl) ⇌ CC(=O)OC([SiH3])(Cl)CC(C)C + hydrogen chloride (Cl)	-1.269
CC(=O)OC([SiH3])CC(C)C + water (O) ⇌ acetic acid (CC(=O)O) + CC(C)CC(O)[SiH3]	0.217
CC(=O)OC([SiH3])CC(C)C + methane (C) ⇌ ethane (CC) + CC(C)CC([SiH3])OC=O	0.432
CC(=O)OC([SiH3])CC(C)C + methane (C) ⇌ ethane (CC) + CCCC([SiH3])OC(C)=O	0.190
COc1ccc2nc(C(C)C)[nH]c2c1 + nitric acid (O[N+](=O)[O-]) ⇌ COc1ccc2nc(C(C)C)[nH]c2c1[N+](=O)[O-] + water (O)	-1.219
COc1ccc2nc(C(C)C)[nH]c2c1 + chlorine (ClCl) ⇌ COc1cc2[nH]c(C(C)C)nc2cc1Cl + hydrogen chloride (Cl)	-1.178
COc1ccc2nc(C(C)C)[nH]c2c1 + methane (C) ⇌ ethane (CC) + CCc1nc2ccc(OC)cc2[nH]1	0.172
COc1ccc2nc(C(C)C)[nH]c2c1 + nitric acid (O[N+](=O)[O-]) ⇌ COc1cc([N+](=O)[O-])c2nc(C(C)C)[nH]c2c1 + water (O)	-1.155
COc1ccc2nc(C(C)C)[nH]c2c1 + chlorine (ClCl) ⇌ CC(C)c1nc2ccc(OCCl)cc2[nH]1 + hydrogen chloride (Cl)	-1.330
COc1ccc2nc(C(C)C)[nH]c2c1 + methane (C) ⇌ propane (CCC) + COc1ccc2nc(C)[nH]c2c1	0.162
COc1ccc2nc(C(C)C)[nH]c2c1 + chlorine (ClCl) ⇌ COc1ccc2nc(C(C)CCl)[nH]c2c1 + hydrogen chloride (Cl)	-1.279
COc1ccc2nc(C(C)C)[nH]c2c1 + chlorine (ClCl) ⇌ COc1ccc2nc(C(C)C)[nH]c2c1Cl + hydrogen chloride (Cl)	-1.224